Geometry (calculated, gas phase, Å, at the energy minimum)

COCCC(OC)(OC)P(C)C, C8H19O3P:

31
COCCC(OC)(OC)P(C)C
C -3.70 -2.00 -0.98
O -2.89 -1.44 0.02
C -1.63 -1.07 -0.49
C -0.82 -0.52 0.67
C 0.59 -0.05 0.28
O 1.25 -1.24 -0.11
C 2.56 -1.07 -0.61
O 1.25 0.56 1.35
C 1.34 -0.21 2.54
P 0.52 1.21 -1.14
C 2.02 2.22 -0.84
C -0.71 2.38 -0.41
H -3.25 -2.91 -1.39
H -3.86 -1.29 -1.80
H -4.66 -2.24 -0.53
H -1.12 -1.93 -0.92
H -1.75 -0.32 -1.28
H -0.72 -1.31 1.41
H -1.35 0.31 1.13
H 3.17 -0.48 0.08
H 2.55 -0.59 -1.59
H 2.98 -2.06 -0.71
H 1.64 -1.23 2.33
H 0.40 -0.21 3.09
H 2.10 0.27 3.16
H 1.92 3.12 -1.45
H 2.92 1.70 -1.15
H 2.11 2.51 0.21
H -1.71 1.97 -0.46
H -0.46 2.62 0.62
H -0.68 3.29 -1.01

Rotational constants (GHz): 1.028, 0.530, 0.460

COCCC(OC)(OC)c1ccc(F)cc1, C12H17FO3:

33
COCCC(OC)(OC)c1ccc(F)cc1
C -1.51 -2.68 -1.67
O -0.35 -2.06 -1.17
C -0.26 -2.19 0.24
C 0.90 -1.36 0.73
C 0.58 0.12 0.92
O -0.49 0.32 1.82
C -0.30 -0.23 3.11
O 1.78 0.68 1.42
C 1.71 2.07 1.69
C 0.16 0.78 -0.39
C 1.13 0.96 -1.38
C 0.79 1.52 -2.60
C -0.52 1.89 -2.82
F -0.85 2.43 -4.01
C -1.50 1.74 -1.86
C -1.14 1.18 -0.63
H -2.41 -2.22 -1.26
H -1.50 -2.54 -2.75
H -1.52 -3.75 -1.44
H -0.11 -3.25 0.50
H -1.19 -1.86 0.70
H 1.73 -1.45 0.03
H 1.26 -1.74 1.69
H -0.45 -1.31 3.11
H -1.04 0.23 3.75
H 0.70 -0.01 3.49
H 1.53 2.64 0.78
H 0.92 2.30 2.41
H 2.68 2.34 2.11
H 2.15 0.65 -1.19
H 1.53 1.66 -3.38
H -2.51 2.06 -2.06
H -1.89 1.05 0.14

Rotational constants (GHz): 0.683, 0.421, 0.317

COCCC(OC)OC, C6H14O3:

23
COCCC(OC)OC
C -0.05 0.07 3.47
O 0.33 0.55 2.20
C -0.79 0.72 1.36
C -0.30 1.14 -0.00
C 0.54 0.07 -0.67
O -0.12 -1.18 -0.76
C -1.30 -1.16 -1.54
O 0.91 0.56 -1.92
C 1.86 -0.26 -2.57
H -0.72 0.78 3.98
H 0.86 -0.04 4.06
H -0.55 -0.89 3.40
H -1.45 1.48 1.78
H -1.35 -0.22 1.30
H -1.15 1.39 -0.64
H 0.31 2.04 0.09
H 1.43 -0.15 -0.07
H -1.58 -2.20 -1.69
H -2.12 -0.65 -1.03
H -1.13 -0.69 -2.51
H 2.77 -0.36 -1.96
H 1.46 -1.25 -2.77
H 2.12 0.23 -3.51

Rotational constants (GHz): 2.791, 0.848, 0.769

COc1ccc(C(C)(OC)OC)cc1, C11H16O3:

30
COc1ccc(C(C)(OC)OC)cc1
C -2.74 -1.77 -3.61
O -2.09 -2.40 -2.52
C -1.35 -1.60 -1.71
C -1.20 -0.23 -1.88
C -0.40 0.49 -0.99
C 0.24 -0.14 0.07
C 1.15 0.61 1.03
C 2.61 0.29 0.74
O 0.86 1.98 0.87
C 1.66 2.85 1.65
O 0.94 0.20 2.36
C -0.37 0.44 2.85
C 0.08 -1.52 0.23
C -0.71 -2.24 -0.65
H -3.27 -2.56 -4.14
H -3.46 -1.03 -3.27
H -2.02 -1.30 -4.28
H -1.68 0.29 -2.69
H -0.29 1.56 -1.11
H 2.75 -0.78 0.77
H 2.87 0.66 -0.24
H 3.25 0.74 1.50
H 1.76 2.50 2.67
H 2.66 2.96 1.21
H 1.16 3.82 1.64
H -1.13 -0.05 2.24
H -0.59 1.51 2.89
H -0.40 0.03 3.86
H 0.56 -2.02 1.05
H -0.85 -3.31 -0.53

Rotational constants (GHz): 1.609, 0.358, 0.337

COc1ccc(C(C[C@H]2CO2)(OC)OC)cc1, C13H18O4:

35
COc1ccc(C(C[C@H]2CO2)(OC)OC)cc1
C -0.15 4.06 3.23
O 0.93 3.23 2.84
C 0.63 2.17 2.04
C -0.65 1.85 1.59
C -0.84 0.73 0.78
C 0.23 -0.08 0.42
C 0.06 -1.28 -0.49
C 0.67 -1.02 -1.87
C -0.01 0.08 -2.62
C 0.10 0.17 -4.08
O -1.11 -0.29 -3.46
O -1.32 -1.55 -0.54
C -1.69 -2.65 -1.37
O 0.78 -2.40 -0.00
C 0.38 -2.84 1.29
C 1.51 0.25 0.87
C 1.71 1.36 1.68
H -0.89 3.50 3.79
H -0.63 4.52 2.36
H 0.28 4.83 3.86
H -1.50 2.46 1.86
H -1.83 0.49 0.44
H 1.72 -0.76 -1.71
H 0.65 -1.94 -2.46
H -0.18 1.00 -2.07
H 0.66 -0.59 -4.61
H 0.02 1.14 -4.56
H -1.61 -2.39 -2.42
H -1.09 -3.53 -1.15
H -2.73 -2.86 -1.13
H 0.98 -3.71 1.51
H 0.55 -2.07 2.04
H -0.68 -3.11 1.30
H 2.35 -0.38 0.61
H 2.70 1.61 2.05

Rotational constants (GHz): 0.739, 0.285, 0.245

COc1ccc(C(CF)(OC)OC)cc1, C11H15FO3:

30
COc1ccc(C(CF)(OC)OC)cc1
C -2.61 2.43 3.31
O -2.90 2.03 1.99
C -1.91 1.39 1.31
C -2.21 1.02 0.00
C -1.27 0.37 -0.77
C -0.00 0.07 -0.25
C 1.02 -0.60 -1.15
C 1.53 0.37 -2.22
F 2.25 1.39 -1.62
O 2.04 -1.07 -0.33
C 3.16 -1.63 -1.00
O 0.45 -1.62 -1.93
C -0.11 -2.69 -1.18
C 0.29 0.45 1.05
C -0.65 1.10 1.84
H -2.40 1.57 3.95
H -3.50 2.94 3.67
H -1.77 3.12 3.34
H -3.20 1.25 -0.39
H -1.51 0.08 -1.78
H 0.68 0.81 -2.75
H 2.18 -0.15 -2.92
H 2.85 -2.32 -1.79
H 3.73 -2.17 -0.25
H 3.79 -0.84 -1.43
H -0.96 -2.35 -0.59
H -0.45 -3.43 -1.90
H 0.63 -3.13 -0.52
H 1.27 0.23 1.45
H -0.39 1.38 2.85

Rotational constants (GHz): 1.183, 0.330, 0.313